## Calculated acidities of Nc1ccc(CC(Cl)c2ccc(Cl)cc2)cc1 (isolated molecules, 298.15 K, ±3 kJ/mol)

ion formed: atom, deprotonation enthalpy (kJ/mol)
[NH-]c1ccc(CC(Cl)c2ccc(Cl)cc2)cc1: N, 1502.6